## Geometry (computed, isolated molecules, Å, at the energy minimum)

### COC(=O)c1ncnnc1CC(=O)[C@@H]1SCC[C@]1(Cl)OC, C12H14ClN3O4S

35
COC(=O)c1ncnnc1CC(=O)[C@@H]1SCC[C@]1(Cl)OC
H 1.1457 3.3639 -0.0928
H 1.9691 -1.0730 0.4921
H 1.4404 1.5777 -3.8365
H 1.6213 2.9149 1.5592
Cl -0.0750 2.4643 3.5825
H -0.2668 1.6101 -4.3650
O 1.8065 0.1768 -1.6807
C 1.0768 2.5965 0.6705
H 1.0290 0.2756 2.4078
H -2.4430 0.9004 4.1665
C 0.9762 -0.4635 -2.2824
C 0.2880 -3.9975 -2.6830
C 0.7062 -1.9098 -1.9895
C -0.0427 -0.4556 0.6861
O -0.8465 -0.1939 -0.1781
N 0.5667 -3.7005 -0.4427
H 1.4978 1.6714 0.2745
C -2.1267 1.4707 2.0990
S -1.0095 -0.7412 3.1701
C 0.0081 0.2541 2.0299
H -2.4362 1.1039 1.1217
C -0.6246 1.6566 2.0227
C 0.9914 -1.5575 0.5331
N 0.4545 -2.7110 -3.0078
C -2.4067 0.4419 3.1818
C 0.4096 1.3912 -3.5484
O -0.3101 2.4533 0.9563
N 0.3377 -4.5211 -1.4659
O 0.2204 -0.0019 -3.2618
C 0.7648 -2.4060 -0.6752
H -3.3275 -0.1039 2.9975
H 0.9661 -2.2004 1.4139
H -2.6142 2.4212 2.3030
H 0.1614 1.9830 -2.6709
H 0.0918 -4.6909 -3.4876

Rotational constants (GHz): 0.460, 0.182, 0.146

### CS(=O)(=O)[C@@H](CS)CC=O, C5H10O3S2

20
CS(=O)(=O)[C@@H](CS)CC=O
C -0.0063 -0.1910 -0.3395
O 0.0035 -2.6535 -1.6558
O -0.6796 1.4322 1.6274
S -0.5387 1.4343 0.1968
H -1.7754 -3.1627 -0.8772
H 0.4449 3.5039 0.0208
S 0.9454 -1.3997 2.0644
H 1.6747 2.2706 0.3922
H 1.0199 2.4252 -1.2766
H -1.4980 -1.3255 0.7526
H 0.2757 -0.0512 -1.3865
O -1.6532 1.8100 -0.6248
C -1.2158 -1.1112 -0.2793
C 0.8058 2.5052 -0.2146
C 1.2247 -0.6975 0.4191
H 0.3941 -0.3053 2.6029
H -2.0792 -0.6357 -0.7528
H 1.6486 -1.5149 -0.1610
C -0.9743 -2.4134 -0.9886
H 1.9831 0.0802 0.4806

Rotational constants (GHz): 1.265, 0.791, 0.600